**Conformers (calculated, gas phase, atoms numbered as in the SMILES, hydrogens last, ±0.1 kcal/mol)**

OOc1cccc(CC2CC2)c1

conformer,shape,energy above the lowest (kcal/mol)
1,H13-O1-O2-C3 112°; O1-O2-C3-C4 0°; C6-C7-C8-C9 -89°; C7-C8-C9-C10 -156°,0.00
2,H13-O1-O2-C3 112°; O1-O2-C3-C4 -179°; C6-C7-C8-C9 85°; C7-C8-C9-C10 154°,0.00
3,H13-O1-O2-C3 -112°; O1-O2-C3-C4 -1°; C6-C7-C8-C9 -89°; C7-C8-C9-C10 -155°,0.01
4,H13-O1-O2-C3 -111°; O1-O2-C3-C4 -1°; C6-C7-C8-C9 -94°; C7-C8-C9-C10 154°,0.02
5,H13-O1-O2-C3 113°; O1-O2-C3-C4 -179°; C6-C7-C8-C9 91°; C7-C8-C9-C10 -85°,0.05

CC(=O)NCNC(=O)c1cccc(C2CC2)c1

conformer,shape,energy above the lowest (kcal/mol)
1,C1-C2-N4-C5 -172°; C2-N4-C5-N6 69°; N4-C5-N6-C7 69°; C5-N6-C7-O8 7°; N6-C7-C9-C10 -15°,0.00
2,C1-C2-N4-C5 -174°; C2-N4-C5-N6 64°; N4-C5-N6-C7 70°; C5-N6-C7-O8 14°; N6-C7-C9-C10 -151°,0.67
3,C1-C2-N4-C5 171°; C2-N4-C5-N6 -67°; N4-C5-N6-C7 -68°; C5-N6-C7-O8 -8°; N6-C7-C9-C10 -161°,1.18
4,C1-C2-N4-C5 170°; C2-N4-C5-N6 -66°; N4-C5-N6-C7 -69°; C5-N6-C7-O8 -8°; N6-C7-C9-C10 -164°,1.25
5,C1-C2-N4-C5 174°; C2-N4-C5-N6 -65°; N4-C5-N6-C7 -73°; C5-N6-C7-O8 -12°; N6-C7-C9-C10 -28°,1.63

CSN(C(=O)O)c1ccco1

conformer,shape,energy above the lowest (kcal/mol)
1,C1-S2-N3-C4 -75°; S2-N3-C4-O5 -1°; N3-C4-O6-H15 -179°; S2-N3-C7-C8 94°,0.00
2,C1-S2-N3-C4 -81°; S2-N3-C4-O5 177°; N3-C4-O6-H15 -179°; S2-N3-C7-C8 97°,0.61
3,C1-S2-N3-C4 -85°; S2-N3-C4-O5 171°; N3-C4-O6-H15 -2°; S2-N3-C7-C8 100°,1.07
4,C1-S2-N3-C4 -71°; S2-N3-C4-O5 3°; N3-C4-O6-H15 10°; S2-N3-C7-C8 -31°,4.08

C[C@H]1CCCC[C@H]1/C=N/[C@]1(O)CC[C@H](NN)[C@H]2C[C@@H](F)CC[C@@H]21

conformer,shape,energy above the lowest (kcal/mol)
1,C6-C7-C8-N9 6°; C8-N9-C10-O11 8°; N9-C10-O11-H38 72°; C13-C14-N15-N16 -61°; C14-N15-N16-H45 29°,0.00
2,C6-C7-C8-N9 2°; C8-N9-C10-O11 -1°; N9-C10-O11-H38 -178°; C13-C14-N15-N16 -60°; C14-N15-N16-H45 -155°,0.77
3,C6-C7-C8-N9 128°; C8-N9-C10-O11 13°; N9-C10-O11-H38 -175°; C13-C14-N15-N16 70°; C14-N15-N16-H45 -154°,1.07
4,C6-C7-C8-N9 132°; C8-N9-C10-O11 4°; N9-C10-O11-H38 72°; C13-C14-N15-N16 69°; C14-N15-N16-H45 31°,1.14
5,C6-C7-C8-N9 -108°; C8-N9-C10-O11 10°; N9-C10-O11-H38 -177°; C13-C14-N15-N16 152°; C14-N15-N16-H45 -149°,2.70

C[C@H]1CCCC[C@H]1/C=N/[C@@]1(O)CC[C@H](NN)[C@H]2C[C@H](F)CC[C@@H]21

conformer,shape,energy above the lowest (kcal/mol)
1,C6-C7-C8-N9 0°; C8-N9-C10-O11 1°; N9-C10-O11-H38 81°; C13-C14-N15-N16 72°; C14-N15-N16-H45 31°,0.00
2,C6-C7-C8-N9 -129°; C8-N9-C10-O11 3°; N9-C10-O11-H38 85°; C13-C14-N15-N16 70°; C14-N15-N16-H45 -153°,1.27
3,C6-C7-C8-N9 -116°; C8-N9-C10-O11 9°; N9-C10-O11-H38 74°; C13-C14-N15-N16 -61°; C14-N15-N16-H45 29°,2.01
4,C6-C7-C8-N9 4°; C8-N9-C10-O11 179°; N9-C10-O11-H38 5°; C13-C14-N15-N16 -61°; C14-N15-N16-H45 29°,2.07
5,C6-C7-C8-N9 4°; C8-N9-C10-O11 180°; N9-C10-O11-H38 6°; C13-C14-N15-N16 -61°; C14-N15-N16-H45 -154°,2.36

C[C@H]1CCCC[C@H]1/C=N\[C@]1(O)CC[C@@H](NN)[C@@H]2C[C@H](F)CC[C@H]21

conformer,shape,energy above the lowest (kcal/mol)
1,C6-C7-C8-N9 -137°; C8-N9-C10-O11 -18°; N9-C10-O11-H38 -73°; C13-C14-N15-N16 72°; C14-N15-N16-H45 -87°; C1 on C2 axial; C8 on C7 equatorial; N9 on C10 equatorial; O11 on C10 axial; N15 on C14 equatorial; C18 on C17 equatorial; C22 on C23 equatorial; C14 on C17 equatorial; F20 on C19 equatorial; C10 on C23 equatorial,0.00
2,C6-C7-C8-N9 -104°; C8-N9-C10-O11 40°; N9-C10-O11-H38 179°; C13-C14-N15-N16 73°; C14-N15-N16-H45 93°; C1 on C2 axial; C8 on C7 equatorial; N9 on C10 equatorial; O11 on C10 axial; N15 on C14 equatorial; C18 on C17 equatorial; C22 on C23 equatorial; C14 on C17 equatorial; F20 on C19 equatorial; C10 on C23 equatorial,0.98
3,C6-C7-C8-N9 -127°; C8-N9-C10-O11 -10°; N9-C10-O11-H38 -157°; C13-C14-N15-N16 -67°; C14-N15-N16-H45 -89°; C1 on C2 equatorial; C8 on C7 axial; N9 on C10 equatorial; O11 on C10 axial; N15 on C14 equatorial; C18 on C17 equatorial; C22 on C23 equatorial; C14 on C17 equatorial; F20 on C19 equatorial; C10 on C23 equatorial,1.37
4,C6-C7-C8-N9 -140°; C8-N9-C10-O11 -19°; N9-C10-O11-H38 -152°; C13-C14-N15-N16 -141°; C14-N15-N16-H45 29°; C1 on C2 axial; C8 on C7 equatorial; N9 on C10 equatorial; O11 on C10 axial; N15 on C14 equatorial; C18 on C17 equatorial; C22 on C23 equatorial; C14 on C17 equatorial; F20 on C19 equatorial; C10 on C23 equatorial,1.49
5,C6-C7-C8-N9 -84°; C8-N9-C10-O11 8°; N9-C10-O11-H38 -86°; C13-C14-N15-N16 -65°; C14-N15-N16-H45 -87°; C1 on C2 axial; C8 on C7 equatorial; N9 on C10 equatorial; O11 on C10 axial; N15 on C14 equatorial; C18 on C17 equatorial; C22 on C23 equatorial; C14 on C17 equatorial; F20 on C19 equatorial; C10 on C23 equatorial,2.33